Calculated acidities (gas phase, 298.15 K, machine-learned potential, ±0.018 eV):

CC#CCCO

| ion formed | atom | deprotonation enthalpy (eV) |
| --- | --- | --- |
| CC#CCC[O-] | O | 16.229 |

C#CC1CCCC(O)N1

| ion formed | atom | deprotonation enthalpy (eV) |
| --- | --- | --- |
| C#CC1CCCC([O-])N1 | O | 15.838 |
| [C-]#CC1CCCC(O)N1 | C | 16.163 |
| C#CC1CCCC(O)[N-]1 | N | 16.302 |

CSCC#N

| ion formed | atom | deprotonation enthalpy (eV) |
| --- | --- | --- |
| CS[CH-]C#N | C | 15.517 |